## Isomers of C6H6F2N2O, computed (gas phase, 298.15 K, ±0.2 kcal/mol)

| isomer | enthalpy above the lowest of these (kcal/mol) |
| --- | --- |
| O/N=C\C(F)(F)c1cc[nH]c1 | 2.7 |
| O/N=C/C(F)(F)c1cc[nH]c1 | 0.0 |